# Heats of reaction, calculated (gas phase, 298.15 K, from a machine-learned potential, ±0.8 kcal/mol)

| reaction | type | heat of reaction (kcal/mol) | Gibbs energy of reaction (kcal/mol) |
| --- | --- | --- | --- |
| COC(=O)CNS(=O)(=O)COC(C)=O + C ⇌ CCNS(=O)(=O)COC(C)=O + COC=O | exchange of groups with methane | 9.7 | 6.8 |
| COC(=O)CNS(=O)(=O)COC(C)=O + O ⇌ CC(=O)O + COC(=O)CNS(=O)(=O)CO | hydrolysis of the C(=O)-O bond | 0.8 | -1.0 |
| COC(=O)CNS(=O)(=O)CS + C ⇌ CNS(=O)(=O)CS + COC(C)=O | exchange of groups with methane | 3.2 | -0.2 |
| COC(=O)CNS(=O)(=O)CS + O ⇌ CO + O=C(O)CNS(=O)(=O)CS | hydrolysis of the C(=O)-O bond | 5.4 | 4.1 |
| COC(=O)CNS(=O)(=O)CS(C)(=O)=O + ClCl ⇌ COC(=O)CNS(=O)(=O)CS(=O)(=O)CCl + Cl | chlorination of a saturated carbon | -23.4 | -23.0 |
| COC(=O)CNS(=O)(=O)CS(C)(=O)=O + O ⇌ CO + CS(=O)(=O)CS(=O)(=O)NCC(=O)O | hydrolysis of the C(=O)-O bond | 3.6 | 2.5 |
| COC(=O)CNS(=O)(=O)CSC + O ⇌ CO + CSCS(=O)(=O)NCC(=O)O | hydrolysis of the C(=O)-O bond | 4.1 | 3.1 |
| COC(=O)CNS(=O)(=O)CSC + C ⇌ CNS(=O)(=O)CSC + COC(C)=O | exchange of groups with methane | 1.9 | -1.5 |
| COC(=O)CNS(=O)(=O)Cc1ccccc1 + ClCl ⇌ COC(=O)C(Cl)NS(=O)(=O)Cc1ccccc1 + Cl | chlorination of a saturated carbon | -27.0 | -26.5 |
| COC(=O)CNS(=O)(=O)Cc1ccccc1 + C ⇌ COC(=O)CNS(C)(=O)=O + Cc1ccccc1 | exchange of groups with methane | 4.8 | 0.9 |
| COC(=O)CS(=O)(=O)NCC(=O)O + ClCl ⇌ COC(=O)C(Cl)S(=O)(=O)NCC(=O)O + Cl | chlorination of a saturated carbon | -21.2 | -20.8 |
| COC(=O)CS(=O)(=O)NCC(=O)O ⇌ CNS(=O)(=O)CC(=O)OC + O=C=O | loss of carbon dioxide | -7.0 | -18.7 |